# Enthalpies of isomers of C13H17NO (calculated, gas phase, 298.15 K, ±1 kJ/mol)

| isomer | enthalpy above the lowest of these (kJ/mol) |
| --- | --- |
| CN(C)[C@@H]1CC[C@H](c2ccccc2)C1=O | 0 |
| CN(C)[C@@H]1CC[C@@H](c2ccccc2)C1=O | 2 |